Conformers (computed, isolated molecules, atoms numbered as in the SMILES, hydrogens last, ±0.1 kcal/mol)

CN(/C=C\C=O)CB(O)O:

conformer: shape | ΔE (kcal/mol)
1: C1-N2-C3-C4 177°; C3-C4-C5-O6 -5°; C1-N2-C7-B8 -77°; N2-C7-B8-O9 -88°; C7-B8-O9-H19 -3°; hydrogen bond O9-H···O6 1.71 Å | 0.00
2: C1-N2-C3-C4 172°; C3-C4-C5-O6 -4°; C1-N2-C7-B8 -70°; N2-C7-B8-O9 -76°; C7-B8-O9-H19 -9°; hydrogen bond O9-H···O6 1.76 Å | 4.16
3: C1-N2-C3-C4 -15°; C3-C4-C5-O6 -9°; C1-N2-C7-B8 -77°; N2-C7-B8-O9 169°; C7-B8-O9-H19 178° | 6.34

CN(/C=C/C=O)CN:

1: C1-N2-C3-C4 6°; C3-C4-C5-O6 -180°; C1-N2-C7-N8 68°; N2-C7-N8-H17 -64° | 0.00
2: C1-N2-C3-C4 163°; C3-C4-C5-O6 179°; C1-N2-C7-N8 -82°; N2-C7-N8-H17 62° | 0.84
3: C1-N2-C3-C4 -5°; C3-C4-C5-O6 1°; C1-N2-C7-N8 -70°; N2-C7-N8-H17 63° | 1.03
4: C1-N2-C3-C4 -4°; C3-C4-C5-O6 1°; C1-N2-C7-N8 -62°; N2-C7-N8-H17 -74° | 1.60
5: C1-N2-C3-C4 166°; C3-C4-C5-O6 0°; C1-N2-C7-N8 -84°; N2-C7-N8-H17 63° | 1.88

CN(/C=C/C=O)CP(C)C:

1: C1-N2-C3-C4 -3°; C3-C4-C5-O6 -180°; C1-N2-C7-P8 -68°; N2-C7-P8-C9 -174° | 0.00
2: C1-N2-C3-C4 -3°; C3-C4-C5-O6 180°; C1-N2-C7-P8 90°; N2-C7-P8-C9 -48° | 0.46
3: C1-N2-C3-C4 -178°; C3-C4-C5-O6 -179°; C1-N2-C7-P8 -80°; N2-C7-P8-C9 -78° | 0.50
4: C1-N2-C3-C4 -2°; C3-C4-C5-O6 1°; C1-N2-C7-P8 -67°; N2-C7-P8-C9 -173° | 0.78
5: C1-N2-C3-C4 -4°; C3-C4-C5-O6 180°; C1-N2-C7-P8 -84°; N2-C7-P8-C9 178° | 1.28

CN(/C=C/CC#N)CB(O)O:

1: C1-N2-C3-C4 -5°; C3-C4-C5-C6 -123°; C1-N2-C8-B9 -70°; N2-C8-B9-O10 -22°; C8-B9-O10-H21 -1° | 0.00
2: C1-N2-C3-C4 155°; C3-C4-C5-C6 -111°; C1-N2-C8-B9 -74°; N2-C8-B9-O10 152°; C8-B9-O10-H21 178° | 0.12
3: C1-N2-C3-C4 156°; C3-C4-C5-C6 117°; C1-N2-C8-B9 -84°; N2-C8-B9-O10 -149°; C8-B9-O10-H21 -178° | 3.32
4: C1-N2-C3-C4 -7°; C3-C4-C5-C6 -119°; C1-N2-C8-B9 -69°; N2-C8-B9-O10 0°; C8-B9-O10-H21 -178° | 4.59
5: C1-N2-C3-C4 6°; C3-C4-C5-C6 118°; C1-N2-C8-B9 77°; N2-C8-B9-O10 114°; C8-B9-O10-H21 -177° | 5.30

CN(/C=C\CC#N)CC(=O)O:

1: C1-N2-C3-C4 -157°; C3-C4-C5-C6 -101°; C1-N2-C8-C9 -68°; N2-C8-C9-O10 -6°; C8-C9-O11-H21 178° | 0.00
2: C1-N2-C3-C4 5°; C3-C4-C5-C6 -93°; C1-N2-C8-C9 -72°; N2-C8-C9-O10 -2°; C8-C9-O11-H21 180° | 0.23
3: C1-N2-C3-C4 153°; C3-C4-C5-C6 87°; C1-N2-C8-C9 -71°; N2-C8-C9-O10 -10°; C8-C9-O11-H21 179° | 0.38
4: C1-N2-C3-C4 -162°; C3-C4-C5-C6 -99°; C1-N2-C8-C9 90°; N2-C8-C9-O10 16°; C8-C9-O11-H21 -176° | 0.65
5: C1-N2-C3-C4 158°; C3-C4-C5-C6 -144°; C1-N2-C8-C9 71°; N2-C8-C9-O10 -2°; C8-C9-O11-H21 -180° | 0.78

CN(/C=C/CC#N)CC1CC1:

1: C1-N2-C3-C4 -8°; C3-C4-C5-C6 -10°; C1-N2-C8-C9 -68°; N2-C8-C9-C10 -84° | 0.00
2: C1-N2-C3-C4 -7°; C3-C4-C5-C6 -8°; C1-N2-C8-C9 -68°; N2-C8-C9-C10 88° | 0.03
3: C1-N2-C3-C4 -7°; C3-C4-C5-C6 -122°; C1-N2-C8-C9 -67°; N2-C8-C9-C10 89° | 0.46
4: C1-N2-C3-C4 -6°; C3-C4-C5-C6 114°; C1-N2-C8-C9 -67°; N2-C8-C9-C10 89° | 0.61
5: C1-N2-C3-C4 -7°; C3-C4-C5-C6 -119°; C1-N2-C8-C9 -67°; N2-C8-C9-C10 -84° | 0.64